# Conformers (calculated, isolated molecules, atoms numbered as in the SMILES, hydrogens last, ±0.1 kcal/mol)

## O/C=C/[C@@H](O)Oc1ccccc1

conformer: shape | ΔE (kcal/mol)
1: H13-O1-C2-C3 1°; C2-C3-C4-O5 -125°; C3-C4-O5-H17 52°; C3-C4-O6-C7 163°; C4-O6-C7-C8 13° | 0.00
2: H13-O1-C2-C3 0°; C2-C3-C4-O5 18°; C3-C4-O5-H17 58°; C3-C4-O6-C7 162°; C4-O6-C7-C8 12° | 0.26
3: H13-O1-C2-C3 0°; C2-C3-C4-O5 110°; C3-C4-O5-H17 52°; C3-C4-O6-C7 162°; C4-O6-C7-C8 14° | 0.87
4: H13-O1-C2-C3 -180°; C2-C3-C4-O5 18°; C3-C4-O5-H17 60°; C3-C4-O6-C7 163°; C4-O6-C7-C8 11° | 1.38

## CCOc1nc(OC)c(/N=N/[C@@H]2C[C@@H](SC)NCS2)nc1O

1: C1-C2-O3-C4 -179°; C2-O3-C4-N5 0°; N5-C6-O7-C8 0°; C6-C9-N10-N11 176°; N10-N11-C12-C13 -126° | 0.00
2: C1-C2-O3-C4 -80°; C2-O3-C4-N5 -2°; N5-C6-O7-C8 5°; C6-C9-N10-N11 -39°; N10-N11-C12-C13 -115° | 1.60
3: C1-C2-O3-C4 180°; C2-O3-C4-N5 -1°; N5-C6-O7-C8 -1°; C6-C9-N10-N11 178°; N10-N11-C12-C13 -125°; N11 on C12 equatorial; S15 on C14 axial | 2.10
4: C1-C2-O3-C4 179°; C2-O3-C4-N5 0°; N5-C6-O7-C8 -2°; C6-C9-N10-N11 43°; N10-N11-C12-C13 3°; N11 on C12 equatorial; S15 on C14 axial | 5.47
5: C1-C2-O3-C4 -179°; C2-O3-C4-N5 0°; N5-C6-O7-C8 -1°; C6-C9-N10-N11 168°; N10-N11-C12-C13 -129° | 5.60